Conformers of C[C@@H](O[C@@H]1CC[C@H](S)CCS1)c1ccc(CO)cc1, computed (gas phase, atoms numbered as in the SMILES, hydrogens last, from a machine-learned potential, ±0.4 kJ/mol)

conformer: shape, relative energy (kJ/mol)
1: C1-C2-O3-C4 -172°; C2-O3-C4-C5 -162°; C6-C7-S8-H30 -176°; C1-C2-C12-C13 -77°; C14-C15-C16-O17 137°, 0.0
2: C1-C2-O3-C4 -173°; C2-O3-C4-C5 -162°; C6-C7-S8-H30 55°; C1-C2-C12-C13 101°; C14-C15-C16-O17 -47°, 1.6
3: C1-C2-O3-C4 -172°; C2-O3-C4-C5 -163°; C6-C7-S8-H30 -59°; C1-C2-C12-C13 107°; C14-C15-C16-O17 56°, 2.7
4: C1-C2-O3-C4 -176°; C2-O3-C4-C5 -164°; C6-C7-S8-H30 -176°; C1-C2-C12-C13 107°; C14-C15-C16-O17 173°, 3.5
5: C1-C2-O3-C4 -173°; C2-O3-C4-C5 -166°; C6-C7-S8-H30 -68°; C1-C2-C12-C13 109°; C14-C15-C16-O17 13°, 9.7